**Computed conformers (gas phase, atoms numbered as in the SMILES, hydrogens last, ±0.1 kcal/mol)**

**O=S(=O)(Nc1ncn[nH]1)C1CCCCCCC1**

conformer,shape,relative energy (kcal/mol)
1,O1-S2-N4-C5 178°; S2-N4-C5-N6 -136°; O1-S2-C10-C11 80°; hydrogen bond N9-H···O3 2.26 Å,0.00
2,O1-S2-N4-C5 -43°; S2-N4-C5-N6 -139°; O1-S2-C10-C11 176°; hydrogen bond N9-H···O1 2.22 Å,0.07
3,O1-S2-N4-C5 -44°; S2-N4-C5-N6 -138°; O1-S2-C10-C11 43°; hydrogen bond N9-H···O1 2.24 Å,0.44
4,O1-S2-N4-C5 -52°; S2-N4-C5-N6 -138°; O1-S2-C10-C11 -58°; hydrogen bond N9-H···O1 2.24 Å,0.45
5,O1-S2-N4-C5 -35°; S2-N4-C5-N6 -152°; O1-S2-C10-C11 60°; hydrogen bond N9-H···O1 2.15 Å,0.77

**N#C[C@H]1CSCC[C@H](Oc2ncn(C(=O)Nc3nn[nH]n3)n2)C1**

conformer,shape,relative energy (kcal/mol)
1,C7-C8-O9-C10 80°; C8-O9-C10-N11 -1°; C12-N13-C14-O15 -1°; N13-C14-N16-C17 179°; C14-N16-C17-N18 -179°,0.00
2,C7-C8-O9-C10 77°; C8-O9-C10-N11 5°; C12-N13-C14-O15 -1°; N13-C14-N16-C17 -179°; C14-N16-C17-N18 4°,0.07
3,C7-C8-O9-C10 155°; C8-O9-C10-N11 0°; C12-N13-C14-O15 1°; N13-C14-N16-C17 179°; C14-N16-C17-N18 176°,1.19
4,C7-C8-O9-C10 81°; C8-O9-C10-N11 -3°; C12-N13-C14-O15 -1°; N13-C14-N16-C17 -180°; C14-N16-C17-N18 2°,1.54
5,C7-C8-O9-C10 80°; C8-O9-C10-N11 -177°; C12-N13-C14-O15 0°; N13-C14-N16-C17 178°; C14-N16-C17-N18 13°,1.76